Bonds broken and formed (computed, isolated molecules, 298.15 K, bond dissociation enthalpies in kcal/mol, from a machine-learned potential, ±0.6 kcal/mol):

CN(C)COC(=O)C(N)C=O + Br → NC(C=O)C(=O)OCBr + CNC; broken C-N in CN(C)COC(=O)C(N)C=O 85.1, Br-H in Br 87.2; formed C-Br in NC(C=O)C(=O)OCBr 67.2, N-H in CNC 93.8; ΔH 172.3 - 161.0 = 11.3 kcal/mol

CN(C)COC(=O)C(N)N + F → NC(N)F + CN(C)COC=O; broken C-C in CN(C)COC(=O)C(N)N 83.4, F-H in F 136.3; formed C-F in NC(N)F 117.8, C-H in CN(C)COC=O 96.9; ΔH 219.7 - 214.7 = 5.0 kcal/mol

COC(=O)C(N)C(=O)OCC#N + CCl → CC(=O)OCC#N + COC(=O)C(N)Cl; broken C-C in COC(=O)C(N)C(=O)OCC#N 73.6, C-Cl in CCl 83.6; formed C-C in CC(=O)OCC#N 96.6, C-Cl in COC(=O)C(N)Cl 66.9; ΔH 157.2 - 163.5 = -6.3 kcal/mol

COC(=O)C(N)C(=O)OCC(C)=O + OO → COC(=O)C(O)C(=O)OCC(C)=O + NO; broken C-N in COC(=O)C(N)C(=O)OCC(C)=O 82.3, O-O in OO 50.1; formed C-O in COC(=O)C(O)C(=O)OCC(C)=O 90.4, N-O in NO 63.6; ΔH 132.4 - 154.0 = -21.6 kcal/mol